Tautomers, computed (isolated molecules, 298.15 K, ±0.02 eV):

tautomer A	tautomer B	ΔH (A to B) (eV)	ΔG (A to B) (eV)
CC(C)(C)C(N)=C(O)NCC1CO1	CC(C)(C)C(N)C(=O)NCC1CO1	-1.221	-1.223
CC(C)(C)C(N)C(O)=NCC1CO1	CC(C)(C)C(N)C(=O)NCC1CO1	-0.583	-0.614
CC(C)(C)C(=N)C(O)NCC1CO1	CC(C)(C)C(N)C(=O)NCC1CO1	-0.968	-0.977
CC(=O)N=c1cnc(Cc2ccccc2)c[nH]1	CC(=O)Nc1cnc(Cc2ccccc2)cn1	-0.374	-0.392
CC(O)=NC1=CNC(=Cc2ccccc2)C=N1	CC(=O)Nc1cnc(Cc2ccccc2)cn1	-1.208	-1.239
C=C(O)N=c1cnc(Cc2ccccc2)c[nH]1	CC(=O)Nc1cnc(Cc2ccccc2)cn1	-1.455	-1.487
C=C(O)NC1=CNC(=Cc2ccccc2)C=N1	CC(=O)Nc1cnc(Cc2ccccc2)cn1	-1.949	-1.965
CC(=O)C1=C(O)CCC1	CC(=O)C1CCCC1=O	0.020	0.008
C=C(O)C1CCCC1=O	CC(=O)C1CCCC1=O	-0.473	-0.508
CC(O)=C1CCC=C1O	CC(=O)C1CCCC1=O	-0.737	-0.723
C=C(O)C1=C(O)CCC1	CC(=O)C1CCCC1=O	-0.689	-0.711
CC(N=C(O)c1ccccc1)C(F)(F)F	CC(NC(=O)c1ccccc1)C(F)(F)F	-0.591	-0.596
C=C(O)ONCc1ccccc1	CC(=O)ONCc1ccccc1	-1.111	-1.124